Conformers, computed (gas phase, atoms numbered as in the SMILES, hydrogens last, from a machine-learned potential, ±0.1 kcal/mol)

**Fc1cnncc1COc1ccncn1**

conformer: shape | ΔE (kcal/mol)
1: C6-C7-C8-O9 111°; C7-C8-O9-C10 -77°; C8-O9-C10-C11 178° | 0.00
2: C6-C7-C8-O9 -33°; C7-C8-O9-C10 -74°; C8-O9-C10-C11 179° | 0.07
3: C6-C7-C8-O9 8°; C7-C8-O9-C10 179°; C8-O9-C10-C11 -180° | 0.31
4: C6-C7-C8-O9 106°; C7-C8-O9-C10 178°; C8-O9-C10-C11 -178° | 0.67
5: C6-C7-C8-O9 -60°; C7-C8-O9-C10 179°; C8-O9-C10-C11 179° | 0.91

**Oc1cc(OC(F)(F)F)ccc1F**

1: H14-O1-C2-C3 180°; C3-C4-O5-C6 180°; C4-O5-C6-F7 -61° | 0.00
2: H14-O1-C2-C3 -180°; C3-C4-O5-C6 0°; C4-O5-C6-F7 179° | 0.08
3: H14-O1-C2-C3 -1°; C3-C4-O5-C6 -179°; C4-O5-C6-F7 180° | 2.80
4: H14-O1-C2-C3 1°; C3-C4-O5-C6 -1°; C4-O5-C6-F7 -180° | 2.97

**O=[N+]([O-])[SiH2]OCCCl**

1: O1-N2-Si4-O5 5°; N2-Si4-O5-C6 83°; Si4-O5-C6-C7 -58°; O5-C6-C7-Cl8 71° | 0.00
2: O1-N2-Si4-O5 -17°; N2-Si4-O5-C6 72°; Si4-O5-C6-C7 119°; O5-C6-C7-Cl8 -67° | 0.05
3: O1-N2-Si4-O5 19°; N2-Si4-O5-C6 -65°; Si4-O5-C6-C7 118°; O5-C6-C7-Cl8 65° | 0.87
4: O1-N2-Si4-O5 -169°; N2-Si4-O5-C6 -67°; Si4-O5-C6-C7 176°; O5-C6-C7-Cl8 179° | 0.92

**O=C(Cn1ncnn1)n1cnc(NO)c1C(F)F**

1: O1-C2-C3-N4 2°; C2-C3-N4-N5 -85°; O1-C2-N9-C10 -11°; N11-C12-N13-O14 -149°; C12-N13-O14-H24 -136° | 0.00
2: O1-C2-C3-N4 125°; C2-C3-N4-N5 -53°; O1-C2-N9-C10 167°; N11-C12-N13-O14 -138°; C12-N13-O14-H24 -106° | 0.69
3: O1-C2-C3-N4 4°; C2-C3-N4-N5 81°; O1-C2-N9-C10 177°; N11-C12-N13-O14 -136°; C12-N13-O14-H24 -107° | 1.05
4: O1-C2-C3-N4 10°; C2-C3-N4-N5 79°; O1-C2-N9-C10 -12°; N11-C12-N13-O14 -144°; C12-N13-O14-H24 57° | 1.67
5: O1-C2-C3-N4 4°; C2-C3-N4-N5 -86°; O1-C2-N9-C10 -14°; N11-C12-N13-O14 -145°; C12-N13-O14-H24 57° | 1.67

**CO[C@]1(N)C[C@H]1OC(F)(F)F**

1: C1-O2-C3-N4 67°; O2-C3-N4-H15 81°; C5-C6-O7-C8 164°; C6-O7-C8-F9 -59° | 0.00
2: C1-O2-C3-N4 -61°; O2-C3-N4-H15 135°; C5-C6-O7-C8 166°; C6-O7-C8-F9 179° | 0.10
3: C1-O2-C3-N4 67°; O2-C3-N4-H15 -159°; C5-C6-O7-C8 -85°; C6-O7-C8-F9 64° | 0.31
4: C1-O2-C3-N4 -65°; O2-C3-N4-H15 70°; C5-C6-O7-C8 -84°; C6-O7-C8-F9 -177° | 0.33

**CC(=O)NCOC(=O)/C=C/CC#N**

1: C1-C2-N4-C5 175°; C2-N4-C5-O6 -92°; N4-C5-O6-C7 -69°; C5-O6-C7-O8 2°; O6-C7-C9-C10 179° | 0.00
2: C1-C2-N4-C5 173°; C2-N4-C5-O6 -90°; N4-C5-O6-C7 -69°; C5-O6-C7-O8 0°; O6-C7-C9-C10 180° | 0.92
3: C1-C2-N4-C5 175°; C2-N4-C5-O6 -89°; N4-C5-O6-C7 -69°; C5-O6-C7-O8 1°; O6-C7-C9-C10 -2° | 1.27
4: C1-C2-N4-C5 172°; C2-N4-C5-O6 -87°; N4-C5-O6-C7 -69°; C5-O6-C7-O8 0°; O6-C7-C9-C10 -4° | 1.36
5: C1-C2-N4-C5 -178°; C2-N4-C5-O6 90°; N4-C5-O6-C7 69°; C5-O6-C7-O8 0°; O6-C7-C9-C10 5° | 1.38